## Enthalpies of isomers (computed, isolated molecules, 298.15 K, from a machine-learned potential, ±0.2 kcal/mol)

### C7H11F3O3

{"isomer": "C=CC[C@H](O)[C@H](O)COC(F)(F)F", "enthalpy_above_the_lowest_of_these_kcal_per_mol": 0.0}
{"isomer": "C=CC[C@H](O)[C@@H](O)COC(F)(F)F", "enthalpy_above_the_lowest_of_these_kcal_per_mol": 1.2}

### C9H17NO

{"isomer": "C=C(CO/C=C\\N)C(C)(C)C", "enthalpy_above_the_lowest_of_these_kcal_per_mol": 0.0}
{"isomer": "C=C(CO/C=C/N)C(C)(C)C", "enthalpy_above_the_lowest_of_these_kcal_per_mol": 3.8}

### C18H33N3O3

{"isomer": "COC(=O)[C@H]1CC[C@]1(CCC[C@H]1NCNC[C@H]1C(N)=O)C(C)(C)C", "enthalpy_above_the_lowest_of_these_kcal_per_mol": 0.0}
{"isomer": "COC(=O)[C@H]1CC[C@]1(CCC[C@@H]1NCNC[C@@H]1C(N)=O)C(C)(C)C", "enthalpy_above_the_lowest_of_these_kcal_per_mol": 0.1}
{"isomer": "COC(=O)[C@H]1CC[C@]1(CCC[C@@H]1NCNC[C@H]1C(N)=O)C(C)(C)C", "enthalpy_above_the_lowest_of_these_kcal_per_mol": 1.5}
{"isomer": "COC(=O)[C@H]1CC[C@]1(CCC[C@H]1NCNC[C@@H]1C(N)=O)C(C)(C)C", "enthalpy_above_the_lowest_of_these_kcal_per_mol": 1.8}

### C6H10ClNO2

{"isomer": "CN(C)/C=C/C(=O)OCCl", "enthalpy_above_the_lowest_of_these_kcal_per_mol": 0.0}
{"isomer": "CN(C)/C=C\\C(=O)OCCl", "enthalpy_above_the_lowest_of_these_kcal_per_mol": 5.3}

### C12H21BN4O2S

{"isomer": "OB(O)[C@H](CCC[C@@]12CCN[C@@H]1NCS2)c1cnc[nH]1", "enthalpy_above_the_lowest_of_these_kcal_per_mol": 0.0}
{"isomer": "OB(O)[C@H](CCC[C@]12CCN[C@H]1NCS2)c1cnc[nH]1", "enthalpy_above_the_lowest_of_these_kcal_per_mol": 0.5}
{"isomer": "OB(O)[C@H](CCC[C@]12CCN[C@@H]1NCS2)c1cnc[nH]1", "enthalpy_above_the_lowest_of_these_kcal_per_mol": 10.5}
{"isomer": "OB(O)[C@H](CCC[C@@]12CCN[C@H]1NCS2)c1cnc[nH]1", "enthalpy_above_the_lowest_of_these_kcal_per_mol": 17.6}

### C10H11NO3

{"isomer": "CC(=O)N[C@H]1O[C@H]1Oc1ccccc1", "enthalpy_above_the_lowest_of_these_kcal_per_mol": 0.0}
{"isomer": "CC(=O)N[C@H]1O[C@@H]1Oc1ccccc1", "enthalpy_above_the_lowest_of_these_kcal_per_mol": 2.1}

### C5H7NO4

{"isomer": "N[C@H]1C(=O)OC[C@H]1C(=O)O", "enthalpy_above_the_lowest_of_these_kcal_per_mol": 0.0}
{"isomer": "N[C@H]1C(=O)OC[C@@H]1C(=O)O", "enthalpy_above_the_lowest_of_these_kcal_per_mol": 0.1}

### C11H17F3N2O

{"isomer": "CC(=O)[C@]1(N)CCC[C@@H]2[C@H](C(F)(F)F)CN[C@H]21", "enthalpy_above_the_lowest_of_these_kcal_per_mol": 0.0}
{"isomer": "CC(=O)[C@]1(N)CCC[C@H]2[C@H](C(F)(F)F)CN[C@H]21", "enthalpy_above_the_lowest_of_these_kcal_per_mol": 0.9}
{"isomer": "CC(=O)[C@]1(N)CCC[C@H]2[C@@H](C(F)(F)F)CN[C@@H]21", "enthalpy_above_the_lowest_of_these_kcal_per_mol": 1.8}
{"isomer": "CC(=O)[C@]1(N)CCC[C@H]2[C@@H]1NC[C@H]2C(F)(F)F", "enthalpy_above_the_lowest_of_these_kcal_per_mol": 2.0}